Computed isomers (gas phase, 298.15 K)

C18H26N2O2 (±4 kJ/mol):

| isomer | ΔH relative to the lowest isomer listed (kJ/mol) |
| --- | --- |
| CC(C)(C)[C@@H]1CCCc2c(O)cc3c(c21)CC[C@@H](C(N)=O)N3 | 0 |
| Cc1cc(C(=O)N[C@@]23CCC[C@@H]2CCCO3)nc(C(C)C)c1 | 15 |
| C[C@@]12CCN[C@@H]1CC[C@H](CCCc1ccncc1)[C@H]2C(=O)O | 46 |
| CC(C)c1ccc([C@@H](C)[C@H]2CC[C@@H](/C=N/O)C2)cc1C(N)=O | 170 |
| C#C[C@@H](C[C@@H](CC)Oc1cc(C)c(C(N)=O)cn1)C(C)(C)C | 186 |
| C(=C\[C@@]1(CC2CC2)CCNCN1)/C[C@H]1CCc2cocc2O1 | 383 |

C15H16N2O (±3 kJ/mol):

| isomer | ΔH relative to the lowest isomer listed (kJ/mol) |
| --- | --- |
| Nc1ccc(CC(=O)NCc2ccccc2)cc1 | 0 |
| O=C(CCc1ccccc1)NCc1ccncc1 | 22 |

C12H14O (±2 kJ/mol):

| isomer | ΔH relative to the lowest isomer listed (kJ/mol) |
| --- | --- |
| C=C(C)C(=O)Cc1ccc(C)cc1 | 0 |
| C=C(C)CC(=O)Cc1ccccc1 | 11 |
| O=C(Cc1ccccc1)CC1CC1 | 50 |

C8H9FN6O3S (±1.2 kJ/mol):

| isomer | ΔH relative to the lowest isomer listed (kJ/mol) |
| --- | --- |
| O=CO/N=C/[C@@]1(C(=O)Nc2nn[nH]n2)SCC[C@H]1F | 0 |
| O=CO/N=C/[C@@]1(C(=O)Nc2nn[nH]n2)SCC[C@@H]1F | 1 |
| O=CO/N=C\[C@@]1(C(=O)Nc2nn[nH]n2)SCC[C@H]1F | 5 |
| O=CO/N=C\[C@@]1(C(=O)Nc2nn[nH]n2)SCC[C@@H]1F | 13 |

C10H16 (±0.8 kJ/mol):

| isomer | ΔH relative to the lowest isomer listed (kJ/mol) |
| --- | --- |
| C#C[C@@H]1CC[C@H]1C(C)(C)C | 0 |
| C#C[C@@H]1CC[C@@H]1C(C)(C)C | 13 |

C9H13N3O (±2 kJ/mol):

| isomer | ΔH relative to the lowest isomer listed (kJ/mol) |
| --- | --- |
| CC(=O)Nc1nccc(C(C)C)n1 | 0 |
| CC(C)CC(=O)Nc1ccncn1 | 17 |
| NCC(=O)NCc1ccc(N)cc1 | 33 |
| CC(=O)Nc1cc(C2CCC2)n[nH]1 | 148 |
| CO[C@@H]1CCCCc2nncnc21 | 233 |
| C=C[C@@H]1CCC[C@H](C(=O)N=[N+]=[N-])C1 | 245 |
| C[C@@]1(NO)CNCc2ccncc21 | 247 |
| CCO/C(=C\c1ccn[nH]1)[C@@H]1CN1 | 313 |